# Computed conformers (gas phase, atoms numbered as in the SMILES, hydrogens last, from a machine-learned potential, ±0.1 kcal/mol)

## CC(C)(C)C/C=C/C(=O)CC(F)(F)F

| conformer | shape | energy above the lowest (kcal/mol) |
| --- | --- | --- |
| 1 | C1-C2-C5-C6 60°; C2-C5-C6-C7 114°; C6-C7-C8-O9 -178°; C7-C8-C10-C11 85°; C8-C10-C11-F12 175° | 0.00 |
| 2 | C1-C2-C5-C6 -61°; C2-C5-C6-C7 114°; C6-C7-C8-O9 -5°; C7-C8-C10-C11 -73°; C8-C10-C11-F12 -176° | 0.45 |
| 3 | C1-C2-C5-C6 61°; C2-C5-C6-C7 117°; C6-C7-C8-O9 178°; C7-C8-C10-C11 -87°; C8-C10-C11-F12 -175° | 0.55 |
| 4 | C1-C2-C5-C6 -180°; C2-C5-C6-C7 -116°; C6-C7-C8-O9 -1°; C7-C8-C10-C11 -77°; C8-C10-C11-F12 -58° | 0.61 |
| 5 | C1-C2-C5-C6 179°; C2-C5-C6-C7 -115°; C6-C7-C8-O9 -179°; C7-C8-C10-C11 179°; C8-C10-C11-F12 61° | 0.86 |

## CC(C)(C)C/C=C\C(=O)CC(F)(F)F

| conformer | shape | energy above the lowest (kcal/mol) |
| --- | --- | --- |
| 1 | C1-C2-C5-C6 -176°; C2-C5-C6-C7 -105°; C6-C7-C8-O9 9°; C7-C8-C10-C11 -78°; C8-C10-C11-F12 65° | 0.00 |
| 2 | C1-C2-C5-C6 55°; C2-C5-C6-C7 101°; C6-C7-C8-O9 5°; C7-C8-C10-C11 75°; C8-C10-C11-F12 -66° | 0.00 |
| 3 | C1-C2-C5-C6 176°; C2-C5-C6-C7 108°; C6-C7-C8-O9 -17°; C7-C8-C10-C11 -70°; C8-C10-C11-F12 -173° | 0.03 |
| 4 | C1-C2-C5-C6 -64°; C2-C5-C6-C7 106°; C6-C7-C8-O9 -11°; C7-C8-C10-C11 -180°; C8-C10-C11-F12 -61° | 0.41 |
| 5 | C1-C2-C5-C6 61°; C2-C5-C6-C7 -177°; C6-C7-C8-O9 -1°; C7-C8-C10-C11 76°; C8-C10-C11-F12 55° | 0.67 |

## C[C@@H]1NCC[C@@H]1NC(=O)[C@@]12CSCC[C@@H]1NCO2

| conformer | shape | energy above the lowest (kcal/mol) |
| --- | --- | --- |
| 1 | C5-C6-N7-C8 -57°; C6-N7-C8-O9 -2°; N7-C8-C10-C11 116°; hydrogen bond N3-H···O9 2.23 Å; hydrogen bond N7-H···O18 2.09 Å | 0.00 |
| 2 | C5-C6-N7-C8 153°; C6-N7-C8-O9 3°; N7-C8-C10-C11 122°; hydrogen bond N7-H···O18 2.11 Å | 0.32 |
| 3 | C5-C6-N7-C8 78°; C6-N7-C8-O9 1°; N7-C8-C10-C11 120° | 1.32 |
| 4 | C5-C6-N7-C8 143°; C6-N7-C8-O9 -6°; N7-C8-C10-C11 81° | 1.42 |
| 5 | C5-C6-N7-C8 73°; C6-N7-C8-O9 -2°; N7-C8-C10-C11 84° | 3.28 |

## O=[N+]([O-])/C=C(\S)C1CC1

| conformer | shape | energy above the lowest (kcal/mol) |
| --- | --- | --- |
| 1 | O1-N2-C4-C5 -1°; C4-C5-S6-H11 -178°; C4-C5-C7-C8 102° | 0.00 |
| 2 | O1-N2-C4-C5 -2°; C4-C5-S6-H11 3°; C4-C5-C7-C8 101° | 0.42 |

## O=C(CS)Cc1ccccc1

| conformer | shape | energy above the lowest (kcal/mol) |
| --- | --- | --- |
| 1 | O1-C2-C3-S4 100°; C2-C3-S4-H14 -62°; O1-C2-C5-C6 105°; C2-C5-C6-C7 -63° | 0.00 |
| 2 | O1-C2-C3-S4 -12°; C2-C3-S4-H14 15°; O1-C2-C5-C6 101°; C2-C5-C6-C7 -60° | 0.68 |
| 3 | O1-C2-C3-S4 -125°; C2-C3-S4-H14 -84°; O1-C2-C5-C6 -130°; C2-C5-C6-C7 -121° | 0.93 |
| 4 | O1-C2-C3-S4 17°; C2-C3-S4-H14 -20°; O1-C2-C5-C6 130°; C2-C5-C6-C7 104° | 0.95 |
| 5 | O1-C2-C3-S4 99°; C2-C3-S4-H14 -60°; O1-C2-C5-C6 -16°; C2-C5-C6-C7 84° | 1.23 |

## CP(C)[C@@H]1C=C(c2ccco2)C1

| conformer | shape | energy above the lowest (kcal/mol) |
| --- | --- | --- |
| 1 | C1-P2-C4-C5 37°; C5-C6-C7-C8 179° | 0.00 |
| 2 | C1-P2-C4-C5 180°; C5-C6-C7-C8 -180° | 0.21 |
| 3 | C1-P2-C4-C5 38°; C5-C6-C7-C8 0° | 1.02 |
| 4 | C1-P2-C4-C5 -79°; C5-C6-C7-C8 -4° | 1.13 |